Bond dissociation enthalpies of COC(=O)CC(=O)N(C)CF (computed, isolated molecules, 298.15 K, from a machine-learned potential, ±0.5 kcal/mol)

{"bond": "C-C", "radicals_formed": "[CH2]C(=O)OC + CN([C]=O)CF", "bond_dissociation_enthalpy_kcal_per_mol": 80.6}
{"bond": "C-C", "radicals_formed": "CO[C]=O + [CH2]C(=O)N(C)CF", "bond_dissociation_enthalpy_kcal_per_mol": 88.5}
{"bond": "C-O", "radicals_formed": "[CH3] + CN(CF)C(=O)CC([O])=O", "bond_dissociation_enthalpy_kcal_per_mol": 88.7}
{"bond": "C-N", "radicals_formed": "COC(=O)CC(=O)[N]CF + [CH3]", "bond_dissociation_enthalpy_kcal_per_mol": 90.5}
{"bond": "C-N", "radicals_formed": "COC(=O)C[C]=O + C[N]CF", "bond_dissociation_enthalpy_kcal_per_mol": 92.8}
{"bond": "C-H", "radicals_formed": "[CH2]N(CF)C(=O)CC(=O)OC + [H]", "bond_dissociation_enthalpy_kcal_per_mol": 94.8}
{"bond": "C-H", "radicals_formed": "COC(=O)[CH]C(=O)N(C)CF + [H]", "bond_dissociation_enthalpy_kcal_per_mol": 96.0}
{"bond": "C-N", "radicals_formed": "C[N]C(=O)CC(=O)OC + [CH2]F", "bond_dissociation_enthalpy_kcal_per_mol": 96.1}
{"bond": "C-H", "radicals_formed": "COC(=O)CC(=O)N(C)[CH]F + [H]", "bond_dissociation_enthalpy_kcal_per_mol": 99.6}
{"bond": "C-H", "radicals_formed": "[CH2]OC(=O)CC(=O)N(C)CF + [H]", "bond_dissociation_enthalpy_kcal_per_mol": 100.3}
{"bond": "C-O", "radicals_formed": "C[O] + CN(CF)C(=O)C[C]=O", "bond_dissociation_enthalpy_kcal_per_mol": 100.3}
{"bond": "C-F", "radicals_formed": "[CH2]N(C)C(=O)CC(=O)OC + [F]", "bond_dissociation_enthalpy_kcal_per_mol": 109.1}